Electron affinities of radicals (calculated, gas phase, 298.15 K, ±2 kJ/mol)

{"radical": "[CH2]C(=O)OCOC(C)=S", "anion": "[CH2-]C(=O)OCOC(C)=S", "electron_affinity_kj_per_mol": 219}